Heats of reaction (calculated, isolated molecules, 298.15 K, from a machine-learned potential, ±0.9 kcal/mol)

reaction	type	reaction enthalpy (kcal/mol)	Gibbs energy of reaction (kcal/mol)	log10 K
NC(=O)COC(=O)c1cccc([N+](=O)[O-])c1 + nitric acid, O[N+](=O)[O-] → NC(=O)COC(=O)c1cccc([N+](=O)[O-])c1[N+](=O)[O-] + water, O	nitration of the aromatic ring with nitric acid	-17.1	-14.5	10.7
NC(=O)COC(=O)c1ccccc1 + methane, C → acetamide, CC(N)=O + methoxycarbonylbenzene, COC(=O)c1ccccc1	exchange of groups with methane	3.1	-1.1	0.8
NC(=O)c1cccc(C(=O)OCBr)c1 + nitric acid, O[N+](=O)[O-] → NC(=O)c1cc(C(=O)OCBr)cc([N+](=O)[O-])c1 + water, O	nitration of the aromatic ring with nitric acid	-27.7	-26.1	19.1
NC(=O)c1cccc(C(=O)OCC(F)(F)F)c1 + nitric acid, O[N+](=O)[O-] → NC(=O)c1ccc([N+](=O)[O-])c(C(=O)OCC(F)(F)F)c1 + water, O	nitration of the aromatic ring with nitric acid	-21.9	-20.1	14.7
NC(=O)c1cccc(C(=O)OCF)c1 + chlorine, ClCl → NC(=O)c1cc(Cl)cc(C(=O)OCF)c1 + hydrogen chloride, Cl	chlorination of the aromatic ring	-28.1	-27.6	20.2
NC(=O)c1cccc(C(=O)OCO)c1 + nitric acid, O[N+](=O)[O-] → NC(=O)c1cccc(C(=O)OCO)c1[N+](=O)[O-] + water, O	nitration of the aromatic ring with nitric acid	-19.8	-17.9	13.1
NC(=O)c1cccc(C(=O)OC[N+](=O)[O-])c1 + chlorine, ClCl → NC(=O)c1ccc(Cl)c(C(=O)OC[N+](=O)[O-])c1 + hydrogen chloride, Cl	chlorination of the aromatic ring	-23.7	-23.1	16.9
NCCOC(=O)c1cccc(Br)c1 + methane, C → CCOC(=O)c1cccc(Br)c1 + methylamine, CN	exchange of groups with methane	4.6	2.4	-1.7